Enthalpies of isomers, computed (gas phase, 298.15 K)

C13H16N4 (±0.7 kcal/mol)

isomer: relative enthalpy (kcal/mol)
- c1cnc2c(C[C@H]3CCCNC3)ncnc2c1: 0.0
- CN(C)c1ccccc1N(C)c1ccncn1: 15.1

C16H16FN3O2 (±0.3 kcal/mol)

- N[C@H]1[C@H](F)[C@H]1/C=C/Oc1cc(COc2ccncc2)ccn1: 0.7
- N[C@H]1[C@H](F)[C@@H]1/C=C\Oc1cc(COc2ccncc2)ccn1: 0.0
- N[C@H]1[C@H](F)[C@H]1/C=C\Oc1cc(COc2ccncc2)ccn1: 0.0
- N[C@H]1[C@H](F)[C@@H]1/C=C/Oc1cc(COc2ccncc2)ccn1: 1.3

C10H15ClO2 (±0.6 kcal/mol)

- C=C[C@H]1C[C@H](C(=O)O)C[C@@H](C)[C@H]1Cl: 0.0
- C=C[C@H]1CC[C@](C)(Cl)[C@@H]1C(=O)OC: 14.3

C8H7N3O4S (±0.7 kcal/mol)

- Nc1cccc(S(=O)(=O)c2onnc2O)c1: 24.2
- N#Cc1cccc(S(=O)(=O)NC[N+](=O)[O-])c1: 41.3
- O=C(O)NC(=S)Nc1ccc([N+](=O)[O-])cc1: 0.0

C7H13NO2 (±0.2 kcal/mol)

- CC(C)C/C=N/CC(=O)O: 0.0
- CC(C)C/C=N\CC(=O)O: 1.6

C9H10S (±0.2 kcal/mol)

- C#C/C=C/C=C\C=C/SC: 1.5
- C#C/C=C/C=C/C=C\SC: 0.0
- C#C/C=C/C=C\C=C\SC: 1.5
- C#C/C=C/C=C/C=C/SC: 0.2